Conformers (calculated, isolated molecules, atoms numbered as in the SMILES, hydrogens last, from a machine-learned potential, ±0.1 kcal/mol):

**O[C@@H]1O[C@H]1[C@@H]1CO1**

conformer: shape | relative energy (kcal/mol)
- 1: H8-O1-C2-O3 41°; O3-C4-C5-C6 -110° | 0.00
- 2: H8-O1-C2-O3 35°; O3-C4-C5-C6 133° | 0.10

**CNc1ccnnc1NC(=O)N[C@@H]1CCCN(C)[C@H]1O**

- 1: C1-N2-C3-C4 7°; N7-C8-N9-C10 -6°; C8-N9-C10-O11 176°; N9-C10-N12-C13 178°; C10-N12-C13-C14 -152°; N12 on C13 equatorial; C18 on N17 equatorial; O20 on C19 equatorial; hydrogen bond N12-H···N7 1.92 Å; hydrogen bond O20-H···O11 1.98 Å | 0.00
- 2: C1-N2-C3-C4 8°; N7-C8-N9-C10 -133°; C8-N9-C10-O11 -19°; N9-C10-N12-C13 172°; C10-N12-C13-C14 -80°; N12 on C13 axial; C18 on N17 equatorial; O20 on C19 axial; hydrogen bond N2-H···O11 1.82 Å | 1.64

**NCc1cocc1Cl**

- 1: H9-N1-C2-C3 -55°; N1-C2-C3-C4 111° | 0.00
- 2: H9-N1-C2-C3 61°; N1-C2-C3-C4 107° | 1.08

**O=C(NCCl)NC[N+](=O)[O-]**

- 1: O1-C2-N3-C4 -176°; C2-N3-C4-Cl5 -73°; O1-C2-N6-C7 -7°; C2-N6-C7-N8 -73°; N6-C7-N8-O9 169° | 0.00
- 2: O1-C2-N3-C4 15°; C2-N3-C4-Cl5 86°; O1-C2-N6-C7 -14°; C2-N6-C7-N8 -76°; N6-C7-N8-O9 -10° | 0.14
- 3: O1-C2-N3-C4 164°; C2-N3-C4-Cl5 80°; O1-C2-N6-C7 -21°; C2-N6-C7-N8 -87°; N6-C7-N8-O9 0° | 0.76
- 4: O1-C2-N3-C4 -6°; C2-N3-C4-Cl5 -82°; O1-C2-N6-C7 -155°; C2-N6-C7-N8 -96°; N6-C7-N8-O9 -126°; hydrogen bond N3-H···O10 2.08 Å | 1.96
- 5: O1-C2-N3-C4 10°; C2-N3-C4-Cl5 99°; O1-C2-N6-C7 -150°; C2-N6-C7-N8 -98°; N6-C7-N8-O9 -118°; hydrogen bond N3-H···O10 2.05 Å | 2.34

**C#CCN(O)C(=O)O**

- 1: C2-C3-N4-O5 69°; C3-N4-O5-H12 -141°; C3-N4-C6-O7 145°; N4-C6-O8-H13 -178°; hydrogen bond O5-H···O7 1.97 Å | 0.00
- 2: C2-C3-N4-O5 -67°; C3-N4-O5-H12 94°; C3-N4-C6-O7 -33°; N4-C6-O8-H13 -9°; hydrogen bond O8-H···O5 1.93 Å | 0.57
- 3: C2-C3-N4-O5 -58°; C3-N4-O5-H12 -107°; C3-N4-C6-O7 38°; N4-C6-O8-H13 11°; hydrogen bond O8-H···O5 1.91 Å | 1.37
- 4: C2-C3-N4-O5 70°; C3-N4-O5-H12 154°; C3-N4-C6-O7 -152°; N4-C6-O8-H13 175°; hydrogen bond O5-H···O7 1.97 Å | 1.40
- 5: C2-C3-N4-O5 -70°; C3-N4-O5-H12 118°; C3-N4-C6-O7 156°; N4-C6-O8-H13 -174° | 2.31

**C(=N\[C@@H]1CS[C@@H]2CCC[C@@H]12)/c1cc2cncnc2c2cnncc12**

- 1: C1-N2-C3-C4 -122°; N2-C1-C11-C12 179° | 0.00
- 2: C1-N2-C3-C4 -116°; N2-C1-C11-C12 -171° | 0.05
- 3: C1-N2-C3-C4 -120°; N2-C1-C11-C12 -13° | 0.66
- 4: C1-N2-C3-C4 -119°; N2-C1-C11-C12 11° | 0.69